**Calculated proton affinities (gas phase, 298.15 K, ±0.5 kcal/mol)**

COc1ccc(CNC(=O)CCCO)cc1:

ion formed: atom | proton affinity (kcal/mol)
COc1ccc(CNC(=[OH+])CCCO)cc1: O | 230.1
C[OH+]c1ccc(CNC(=O)CCCO)cc1: O | 190.8

COc1csc(C(C)=O)n1:

COc1csc(C(C)=O)[nH+]1: N | 216.1
COc1csc(C(C)=[OH+])n1: O | 208.4
C[OH+]c1csc(C(C)=O)n1: O | 180.3

C#CCC(=O)OCS:

C#CCC(=[OH+])OCS: O | 192.4
C#CCC(=O)OC[SH2+]: S | 183.4
C#CCC(=O)[OH+]CS: O | 177.9